Computed conformers of S[C@@H]1C[C@H]1/C=C\c1ccncc1 (isolated molecules, atoms numbered as in the SMILES, hydrogens last, ±0.1 kcal/mol)

conformer,shape,energy above the lowest (kcal/mol)
1,H13-S1-C2-C3 -77°; C3-C4-C5-C6 -166°; C5-C6-C7-C8 146°,0.00
2,H13-S1-C2-C3 155°; C3-C4-C5-C6 119°; C5-C6-C7-C8 38°,0.82
3,H13-S1-C2-C3 -70°; C3-C4-C5-C6 117°; C5-C6-C7-C8 36°,1.18
4,H13-S1-C2-C3 -73°; C3-C4-C5-C6 -46°; C5-C6-C7-C8 147°,1.43
5,H13-S1-C2-C3 145°; C3-C4-C5-C6 -45°; C5-C6-C7-C8 146°,1.47